Acidities (calculated, gas phase, 298.15 K, from a machine-learned potential, ±0.5 kcal/mol)

COCOC(=O)C(N)[N+](=O)[O-]:

ion formed	atom	deprotonation enthalpy (kcal/mol)
COCOC(=O)[C-](N)[N+](=O)[O-]	C	337.8

CC(=O)CNc1cccc(CO)c1:

ion formed	atom	deprotonation enthalpy (kcal/mol)
CC(=O)[CH-]Nc1cccc(CO)c1	C	351.9
CC(=O)C[N-]c1cccc(CO)c1	N	354.0
[CH2-]C(=O)CNc1cccc(CO)c1	C	354.4
CC(=O)CNc1cccc(C[O-])c1	O	366.0

OCCC(O)=S:

ion formed	atom	deprotonation enthalpy (kcal/mol)
[O-]C(=S)CCO	O	324.7

CC(=O)ON1CCC(N)CC1=O:

ion formed	atom	deprotonation enthalpy (kcal/mol)
CC(=O)ON1CCC(N)[CH-]C1=O	C	359.8
[CH2-]C(=O)ON1CCC(N)CC1=O	C	359.8
CC(=O)ON1CCC([NH-])CC1=O	N	384.2

CC(=O)CCC(O)C(O)CF:

ion formed	atom	deprotonation enthalpy (kcal/mol)
[CH2-]C(=O)CCC(O)C(O)CF	C	345.6
CC(=O)[CH-]CC(O)C(O)CF	C	348.7
CC(=O)CCC(O)C([O-])CF	O	351.0
CC(=O)CCC([O-])C(O)CF	O	356.5